Bonds broken and formed, calculated (gas phase, 298.15 K, bond dissociation enthalpies in kcal/mol, from a machine-learned potential, ±0.4 kcal/mol):

OCCO[SiH3] + hydrogen chloride (Cl) → OCCl + CO[SiH3]; broken C-C in OCCO[SiH3] 86.0, Cl-H in hydrogen chloride (Cl) 103.0; formed C-Cl in OCCl 83.2, C-H in CO[SiH3] 96.8; ΔH 189.0 - 180.0 = 9.0 kcal/mol

CCCN=C=O + hydrogen bromide (Br) → CCC(Br)N=C=O + hydrogen ([H][H]); broken C-H in CCCN=C=O 93.2, Br-H in hydrogen bromide (Br) 87.2; formed C-Br in CCC(Br)N=C=O 63.9, H-H in hydrogen ([H][H]) 104.1; ΔH 180.4 - 168.0 = 12.4 kcal/mol